Bonds broken and formed (calculated, gas phase, 298.15 K, bond dissociation enthalpies in kJ/mol, ±2 kJ/mol)

C=C(CC)COC=CS + hydrogen, [H][H] → C=COCC(=C)CC + hydrogen sulfide, S; broken C-S in C=C(CC)COC=CS 367.8, H-H in hydrogen, [H][H] 435.4; formed C-H in C=COCC(=C)CC 472.1, S-H in hydrogen sulfide, S 380.5; ΔH 803.2 - 852.6 = -49.4 kJ/mol

C=C(CCO)COC=Cc1ccc(F)cc1 + hydrogen chloride, Cl → Fc1ccc(C=COCCl)cc1 + C=CCCO; broken C-C in C=C(CCO)COC=Cc1ccc(F)cc1 406.6, Cl-H in hydrogen chloride, Cl 431.1; formed C-Cl in Fc1ccc(C=COCCl)cc1 342.9, C-H in C=CCCO 451.1; ΔH 837.7 - 794.0 = 43.7 kJ/mol